# Conformers (computed, gas phase, atoms numbered as in the SMILES, hydrogens last, ±0.1 kcal/mol)

## FC(F)CNc1nn[nH]n1

conformer  shape                                                   energy above the lowest (kcal/mol)
1          F1-C2-C4-N5 60°; C2-C4-N5-C6 72°; C4-N5-C6-N7 16°       0.00
2          F1-C2-C4-N5 179°; C2-C4-N5-C6 72°; C4-N5-C6-N7 -167°    0.05
3          F1-C2-C4-N5 -61°; C2-C4-N5-C6 -166°; C4-N5-C6-N7 -162°  0.44
4          F1-C2-C4-N5 178°; C2-C4-N5-C6 162°; C4-N5-C6-N7 -23°    0.59
5          F1-C2-C4-N5 -67°; C2-C4-N5-C6 -89°; C4-N5-C6-N7 -163°   0.81

## CSCC(=O)C[C@@H](O)[S@@](C)=O

conformer  shape                                                                                                                      energy above the lowest (kcal/mol)
1          C1-S2-C3-C4 -66°; S2-C3-C4-O5 99°; C3-C4-C6-C7 166°; C4-C6-C7-O8 173°; C6-C7-O8-H20 90°; hydrogen bond O8-H···O11 1.90 Å   0.00
2          C1-S2-C3-C4 -69°; S2-C3-C4-O5 102°; C3-C4-C6-C7 -132°; C4-C6-C7-O8 -53°; C6-C7-O8-H20 30°; hydrogen bond O8-H···O5 1.84 Å  0.31
3          C1-S2-C3-C4 -68°; S2-C3-C4-O5 103°; C3-C4-C6-C7 -100°; C4-C6-C7-O8 63°; C6-C7-O8-H20 86°; hydrogen bond O8-H···O11 1.95 Å  1.37
4          C1-S2-C3-C4 68°; S2-C3-C4-O5 -95°; C3-C4-C6-C7 82°; C4-C6-C7-O8 -69°; C6-C7-O8-H20 97°; hydrogen bond O8-H···O11 1.85 Å    3.07
5          C1-S2-C3-C4 69°; S2-C3-C4-O5 -98°; C3-C4-C6-C7 86°; C4-C6-C7-O8 -75°; C6-C7-O8-H20 174°; hydrogen bond O8-H···O11 2.29 Å   3.14

## CSCC(=O)C[C@@H](O)[S@](C)=O

conformer  shape                                                                                                                         energy above the lowest (kcal/mol)
1          C1-S2-C3-C4 -65°; S2-C3-C4-O5 97°; C3-C4-C6-C7 159°; C4-C6-C7-O8 173°; C6-C7-O8-H20 165°; hydrogen bond O8-H···O11 2.04 Å     0.00
2          C1-S2-C3-C4 69°; S2-C3-C4-O5 -103°; C3-C4-C6-C7 -116°; C4-C6-C7-O8 -176°; C6-C7-O8-H20 162°; hydrogen bond O8-H···O11 1.94 Å  0.62
3          C1-S2-C3-C4 -68°; S2-C3-C4-O5 2°; C3-C4-C6-C7 -131°; C4-C6-C7-O8 -61°; C6-C7-O8-H20 39°; hydrogen bond O8-H···O5 1.95 Å       1.52
4          C1-S2-C3-C4 69°; S2-C3-C4-O5 -97°; C3-C4-C6-C7 174°; C4-C6-C7-O8 62°; C6-C7-O8-H20 -61°; hydrogen bond O8-H···O5 2.06 Å       1.63
5          C1-S2-C3-C4 65°; S2-C3-C4-O5 4°; C3-C4-C6-C7 -140°; C4-C6-C7-O8 -59°; C6-C7-O8-H20 41°; hydrogen bond O8-H···O5 1.94 Å        2.09

## C=CC[C@@H](O)[C@@H](O)c1cccs1

conformer  shape                                                                                                                        energy above the lowest (kcal/mol)
1          C1-C2-C3-C4 119°; C2-C3-C4-O5 174°; C3-C4-O5-H19 175°; C3-C4-C6-O7 -178°; C4-C6-O7-H21 165°                                  0.00
2          C1-C2-C3-C4 119°; C2-C3-C4-O5 174°; C3-C4-O5-H19 174°; C3-C4-C6-O7 -177°; C4-C6-O7-H21 163°; hydrogen bond O5-H···O7 2.21 Å  0.99
3          C1-C2-C3-C4 124°; C2-C3-C4-O5 171°; C3-C4-O5-H19 50°; C3-C4-C6-O7 -180°; C4-C6-O7-H21 38°; hydrogen bond O7-H···O5 2.20 Å    1.11
4          C1-C2-C3-C4 -118°; C2-C3-C4-O5 -60°; C3-C4-O5-H19 92°; C3-C4-C6-O7 -72°; C4-C6-O7-H21 64°; hydrogen bond O5-H···O7 2.20 Å    1.35
5          C1-C2-C3-C4 123°; C2-C3-C4-O5 65°; C3-C4-O5-H19 176°; C3-C4-C6-O7 -176°; C4-C6-O7-H21 161°                                   1.45

## CS(=O)(=O)[C@@]12CCCCCC[C@@H]1C[C@H]1CC[C@H](Cl)[C@@H]1C2

conformer  shape                                                                                                                  energy above the lowest (kcal/mol)
1          C1-S2-C5-C6 41°; S2 on C5 axial; C6 on C5 equatorial; C11 on C12 axial; C15 on C14 equatorial; C17 on C19 equatorial   0.00
2          C1-S2-C5-C6 42°; S2 on C5 axial; C6 on C5 equatorial; C11 on C12 axial; C15 on C14 equatorial; C17 on C19 equatorial   0.26
3          C1-S2-C5-C6 -68°; S2 on C5 axial; C6 on C5 equatorial; C11 on C12 axial; C15 on C14 equatorial; C17 on C19 equatorial  2.09
4          C1-S2-C5-C6 67°; S2 on C5 axial; C6 on C5 equatorial; C11 on C12 axial; C15 on C14 equatorial; C17 on C19 equatorial   3.15
5          C1-S2-C5-C6 152°; S2 on C5 axial; C6 on C5 equatorial; C11 on C12 axial; C15 on C14 equatorial; C17 on C19 equatorial  3.86

## CS(=O)(=O)[C@@]12CCCCCC[C@H]1C[C@@H]1CC[C@@H](Cl)[C@@H]1C2

conformer  shape                                                                                                                  energy above the lowest (kcal/mol)
1          C1-S2-C5-C6 67°; S2 on C5 axial; C6 on C5 equatorial; C11 on C12 equatorial; C15 on C14 axial; C17 on C19 equatorial   0.00
2          C1-S2-C5-C6 62°; S2 on C5 axial; C6 on C5 equatorial; C11 on C12 equatorial; C15 on C14 axial; C17 on C19 equatorial   1.76
3          C1-S2-C5-C6 -66°; S2 on C5 axial; C6 on C5 equatorial; C11 on C12 equatorial; C15 on C14 axial; C17 on C19 equatorial  2.30